Conformers, calculated (gas phase, atoms numbered as in the SMILES, hydrogens last, machine-learned potential, ±0.4 kJ/mol)

CC(C)CC(C)(C)c1nnno1:

| conformer | shape | ΔE (kJ/mol) |
| --- | --- | --- |
| 1 | C1-C2-C4-C5 -176°; C2-C4-C5-C6 171°; C4-C5-C8-N9 133° | 0.00 |
| 2 | C1-C2-C4-C5 59°; C2-C4-C5-C6 168°; C4-C5-C8-N9 -46° | 2.51 |
| 3 | C1-C2-C4-C5 -140°; C2-C4-C5-C6 -56°; C4-C5-C8-N9 16° | 5.87 |
| 4 | C1-C2-C4-C5 -65°; C2-C4-C5-C6 -158°; C4-C5-C8-N9 -78° | 9.02 |
| 5 | C1-C2-C4-C5 -143°; C2-C4-C5-C6 68°; C4-C5-C8-N9 -110° | 10.18 |

CC(C)CC(C)(C)n1nccn1:

| conformer | shape | ΔE (kJ/mol) |
| --- | --- | --- |
| 1 | C1-C2-C4-C5 -176°; C2-C4-C5-C6 48°; C4-C5-N8-N9 -51° | 0.00 |
| 2 | C1-C2-C4-C5 -139°; C2-C4-C5-C6 177°; C4-C5-N8-N9 -133° | 3.89 |
| 3 | C1-C2-C4-C5 -64°; C2-C4-C5-C6 82°; C4-C5-N8-N9 -66° | 5.82 |
| 4 | C1-C2-C4-C5 -145°; C2-C4-C5-C6 67°; C4-C5-N8-N9 -85° | 9.73 |

CC(C)C[C@](C)(/C=C/c1cocn1)CSc1nc(S)n[nH]1:

| conformer | shape | ΔE (kJ/mol) |
| --- | --- | --- |
| 1 | C1-C2-C4-C5 98°; C2-C4-C5-C6 -54°; C4-C5-C7-C8 -7°; C7-C8-C9-C10 -168°; C4-C5-C14-S15 171°; hydrogen bond N21-H···N13 2.03 Å | 0.00 |
| 2 | C1-C2-C4-C5 104°; C2-C4-C5-C6 -176°; C4-C5-C7-C8 130°; C7-C8-C9-C10 -174°; C4-C5-C14-S15 -180° | 0.16 |
| 3 | C1-C2-C4-C5 -177°; C2-C4-C5-C6 84°; C4-C5-C7-C8 -48°; C7-C8-C9-C10 177°; C4-C5-C14-S15 176° | 2.26 |
| 4 | C1-C2-C4-C5 93°; C2-C4-C5-C6 -55°; C4-C5-C7-C8 -131°; C7-C8-C9-C10 -180°; C4-C5-C14-S15 58° | 3.89 |
| 5 | C1-C2-C4-C5 174°; C2-C4-C5-C6 -168°; C4-C5-C7-C8 -138°; C7-C8-C9-C10 -180°; C4-C5-C14-S15 -54° | 4.80 |